Relaxed molecules: computed positions (Å); atoms in the order of the SMILES, hydrogens last

CC(=O)C1=CC(=O)OC1=O

14
CC(=O)C1=CC(=O)OC1=O
C -0.866 1.686 -1.247
C 0.362 0.879 -0.964
O 1.419 1.048 -1.532
C 0.288 -0.199 0.076
C 1.292 -1.003 0.437
C 0.798 -1.922 1.491
O 1.366 -2.786 2.076
O -0.534 -1.616 1.725
C -0.902 -0.576 0.894
O -2.002 -0.119 0.897
H -1.681 1.032 -1.550
H -0.643 2.410 -2.023
H -1.198 2.187 -0.338
H 2.301 -1.019 0.060

C=C(CF)CO/C=C/c1ccncc1

26
C=C(CF)CO/C=C/c1ccncc1
C 1.039 -3.018 3.017
C 0.137 -2.708 2.087
C -1.154 -3.449 1.965
F -1.258 -3.995 0.687
C 0.363 -1.604 1.104
O -0.697 -0.664 1.257
C -0.681 0.395 0.422
C 0.216 0.662 -0.537
C 0.148 1.842 -1.400
C -0.675 2.946 -1.157
C -0.669 4.010 -2.047
N 0.091 4.070 -3.145
C 0.884 3.020 -3.368
C 0.948 1.905 -2.542
H 1.954 -2.453 3.122
H 0.881 -3.846 3.695
H -2.003 -2.779 2.095
H -1.208 -4.263 2.684
H 1.323 -1.115 1.283
H 0.347 -1.995 0.083
H -1.525 1.040 0.621
H 1.030 -0.022 -0.732
H -1.305 2.997 -0.281
H -1.304 4.867 -1.864
H 1.502 3.070 -4.256
H 1.612 1.089 -2.789